## Bond strengths, computed (gas phase, 298.15 K, machine-learned potential, ±0.02 eV)

### C=CC(F)NC=CCF

bond: radicals formed, bond dissociation enthalpy (eV)
C-H: [CH]=CC(F)NC=CCF + [H], 4.864
C-H: C=CC(F)NC=[C]CF + [H], 4.851
C-H: C=[C]C(F)NC=CCF + [H], 4.801
C-H: C=CC(F)N[C]=CCF + [H], 4.705
C-C: [CH]=CNC(F)C=C + [CH2]F, 4.537
C-N: C=CC([NH])F + [CH]=CCF, 4.475
C-C: [CH]=C + F[CH]NC=CCF, 4.383
C-F: C=C[CH]NC=CCF + [F], 4.194
C-F: [CH2]C=CNC(F)C=C + [F], 4.154
N-H: C=CC(F)[N]C=CCF + [H], 3.817
C-H: C=C[C](F)NC=CCF + [H], 3.659
C-H: C=CC(F)NC=C[CH]F + [H], 3.628
C-N: C=C[CH]F + [NH]C=CCF, 2.741

### C=CC(N)NC=CCl

C-H: C=CC(N)NC=[C]Cl + [H], 4.894
C-H: [CH]=CC(N)NC=CCl + [H], 4.852
C-H: C=[C]C(N)NC=CCl + [H], 4.731
C-H: C=CC(N)N[C]=CCl + [H], 4.620
C-N: C=CC([NH])N + [CH]=CCl, 4.467
N-H: C=CC([NH])NC=CCl + [H], 4.459
C-Cl: [CH]=CNC(N)C=C + [Cl], 4.278
C-C: [CH]=C + N[CH]NC=CCl, 4.038
N-H: C=CC(N)[N]C=CCl + [H], 3.730
C-H: C=C[C](N)NC=CCl + [H], 3.272
C-N: C=C[CH]NC=CCl + [NH2], 2.905
C-N: C=C[CH]N + [NH]C=CCl, 2.296

### C=CC(S)NC=CCO

C-H: [CH]=CC(S)NC=CCO + [H], 4.851
C-H: C=CC(S)NC=[C]CO + [H], 4.823
C-H: C=[C]C(S)NC=CCO + [H], 4.694
C-H: C=CC(S)N[C]=CCO + [H], 4.664
O-H: C=CC(S)NC=CC[O] + [H], 4.571
C-C: [CH]=CNC(S)C=C + [CH2]O, 4.335
C-N: C=CC([NH])S + [CH]=CCO, 4.273
C-C: [CH]=C + OCC=CN[CH]S, 3.857
S-H: C=CC([S])NC=CCO + [H], 3.769
N-H: C=CC(S)[N]C=CCO + [H], 3.699
C-H: C=CC(S)NC=C[CH]O + [H], 3.547
C-H: C=C[C](S)NC=CCO + [H], 3.392
C-O: [CH2]C=CNC(S)C=C + [OH], 3.324
C-N: C=C[CH]S + [NH]C=CCO, 2.337
C-S: C=C[CH]NC=CCO + [SH], 2.330